Computed reaction enthalpies from bond strengths (isolated molecules, 298.15 K, bond dissociation enthalpies in kJ/mol, ±1.8 kJ/mol)

CCC#CCO + hydrogen fluoride (F) → OCC#CCF + methane (C): ΔH 51.7 kJ/mol
  broken: C-C in CCC#CCO 329.2, F-H in hydrogen fluoride (F) 570.3
  formed: C-F in OCC#CCF 409.8, C-H in methane (C) 438.0